Conformers (calculated, isolated molecules, atoms numbered as in the SMILES, hydrogens last, ±0.1 kcal/mol)

**CC(=O)C[C@H](O)[C@H](O)C[C@H]1CO1**

{"conformer": "1", "shape": "C1-C2-C4-C5 -169°; C2-C4-C5-O6 -61°; C4-C5-O6-H19 60°; C4-C5-C7-O8 -55°; C5-C7-O8-H21 -157°; hydrogen bond O6-H···O3 2.04 Å; hydrogen bond O8-H···O12 2.00 Å", "relative_energy_kcal_per_mol": 0.00}
{"conformer": "2", "shape": "C1-C2-C4-C5 165°; C2-C4-C5-O6 -169°; C4-C5-O6-H19 163°; C4-C5-C7-O8 -85°; C5-C7-O8-H21 43°; hydrogen bond O6-H···O12 1.91 Å; hydrogen bond O8-H···O3 1.80 Å", "relative_energy_kcal_per_mol": 0.79}
{"conformer": "3", "shape": "C1-C2-C4-C5 -175°; C2-C4-C5-O6 -58°; C4-C5-O6-H19 59°; C4-C5-C7-O8 64°; C5-C7-O8-H21 51°; hydrogen bond O6-H···O3 2.01 Å", "relative_energy_kcal_per_mol": 1.50}
{"conformer": "4", "shape": "C1-C2-C4-C5 -166°; C2-C4-C5-O6 -58°; C4-C5-O6-H19 56°; C4-C5-C7-O8 67°; C5-C7-O8-H21 45°; hydrogen bond O6-H···O3 1.96 Å; hydrogen bond O8-H···O6 2.11 Å", "relative_energy_kcal_per_mol": 1.84}

**CC(=O)C[C@H](O)[C@@H](O)C[C@H]1CO1**

{"conformer": "1", "shape": "C1-C2-C4-C5 -166°; C2-C4-C5-O6 -59°; C4-C5-O6-H19 56°; C4-C5-C7-O8 64°; C5-C7-O8-H21 48°; hydrogen bond O6-H···O3 1.98 Å; hydrogen bond O8-H···O6 2.22 Å", "relative_energy_kcal_per_mol": 0.00}
{"conformer": "2", "shape": "C1-C2-C4-C5 132°; C2-C4-C5-O6 53°; C4-C5-O6-H19 -34°; C4-C5-C7-O8 49°; C5-C7-O8-H21 161°; hydrogen bond O6-H···O3 1.88 Å; hydrogen bond O8-H···O12 1.91 Å", "relative_energy_kcal_per_mol": 1.11}
{"conformer": "3", "shape": "C1-C2-C4-C5 -87°; C2-C4-C5-O6 71°; C4-C5-O6-H19 -167°; C4-C5-C7-O8 175°; C5-C7-O8-H21 86°; hydrogen bond O6-H···O8 2.16 Å; hydrogen bond O8-H···O12 1.99 Å", "relative_energy_kcal_per_mol": 1.39}
{"conformer": "4", "shape": "C1-C2-C4-C5 105°; C2-C4-C5-O6 -65°; C4-C5-O6-H19 156°; C4-C5-C7-O8 53°; C5-C7-O8-H21 53°; hydrogen bond O6-H···O12 2.05 Å", "relative_energy_kcal_per_mol": 1.49}
{"conformer": "5", "shape": "C1-C2-C4-C5 176°; C2-C4-C5-O6 -150°; C4-C5-O6-H19 -162°; C4-C5-C7-O8 164°; C5-C7-O8-H21 96°; hydrogen bond O6-H···O8 2.07 Å; hydrogen bond O8-H···O12 1.92 Å", "relative_energy_kcal_per_mol": 1.76}

**CC(=O)C[C@H](O)[C@@H](O)C[C@@H]1CO1**

{"conformer": "1", "shape": "C1-C2-C4-C5 -167°; C2-C4-C5-O6 -65°; C4-C5-O6-H19 63°; C4-C5-C7-O8 -61°; C5-C7-O8-H21 165°; hydrogen bond O6-H···O3 2.09 Å; hydrogen bond O8-H···O12 2.03 Å", "relative_energy_kcal_per_mol": 0.00}
{"conformer": "2", "shape": "C1-C2-C4-C5 132°; C2-C4-C5-O6 53°; C4-C5-O6-H19 -33°; C4-C5-C7-O8 48°; C5-C7-O8-H21 154°; hydrogen bond O6-H···O3 1.88 Å; hydrogen bond O8-H···O12 1.97 Å", "relative_energy_kcal_per_mol": 0.64}
{"conformer": "3", "shape": "C1-C2-C4-C5 -89°; C2-C4-C5-O6 72°; C4-C5-O6-H19 -170°; C4-C5-C7-O8 176°; C5-C7-O8-H21 164°; hydrogen bond O6-H···O8 2.13 Å; hydrogen bond O8-H···O12 1.98 Å", "relative_energy_kcal_per_mol": 0.66}
{"conformer": "4", "shape": "C1-C2-C4-C5 109°; C2-C4-C5-O6 -62°; C4-C5-O6-H19 158°; C4-C5-C7-O8 73°; C5-C7-O8-H21 32°; hydrogen bond O6-H···O12 1.91 Å; hydrogen bond O8-H···O6 2.10 Å", "relative_energy_kcal_per_mol": 1.01}
{"conformer": "5", "shape": "C1-C2-C4-C5 153°; C2-C4-C5-O6 52°; C4-C5-O6-H19 -40°; C4-C5-C7-O8 -61°; C5-C7-O8-H21 168°; hydrogen bond O6-H···O3 1.92 Å; hydrogen bond O8-H···O12 2.03 Å", "relative_energy_kcal_per_mol": 1.86}

**CC(=O)C[C@H](O)[C@@H](O)CCF**

{"conformer": "1", "shape": "C1-C2-C4-C5 -176°; C2-C4-C5-O6 -59°; C4-C5-O6-H18 65°; C4-C5-C7-O8 173°; C5-C7-O8-H20 -44°; hydrogen bond O6-H···O3 2.05 Å; hydrogen bond O8-H···O6 2.11 Å", "relative_energy_kcal_per_mol": 0.00}
{"conformer": "2", "shape": "C1-C2-C4-C5 -168°; C2-C4-C5-O6 -64°; C4-C5-O6-H18 62°; C4-C5-C7-O8 -62°; C5-C7-O8-H20 174°; hydrogen bond O6-H···O3 2.07 Å", "relative_energy_kcal_per_mol": 0.51}
{"conformer": "3", "shape": "C1-C2-C4-C5 -89°; C2-C4-C5-O6 71°; C4-C5-O6-H18 -169°; C4-C5-C7-O8 176°; C5-C7-O8-H20 173°; hydrogen bond O6-H···O8 2.12 Å", "relative_energy_kcal_per_mol": 1.33}
{"conformer": "4", "shape": "C1-C2-C4-C5 -170°; C2-C4-C5-O6 -65°; C4-C5-O6-H18 64°; C4-C5-C7-O8 -61°; C5-C7-O8-H20 -79°; hydrogen bond O6-H···O3 2.11 Å", "relative_energy_kcal_per_mol": 2.18}
{"conformer": "5", "shape": "C1-C2-C4-C5 159°; C2-C4-C5-O6 60°; C4-C5-O6-H18 -52°; C4-C5-C7-O8 -179°; C5-C7-O8-H20 -44°; hydrogen bond O6-H···O3 2.00 Å; hydrogen bond O8-H···O6 2.22 Å", "relative_energy_kcal_per_mol": 2.56}

**CC(=O)C[C@H](O)[C@@H](O)CCl**

{"conformer": "1", "shape": "C1-C2-C4-C5 -169°; C2-C4-C5-O6 -64°; C4-C5-O6-H17 64°; C4-C5-C7-O8 -58°; C5-C7-O8-H19 179°; hydrogen bond O6-H···O3 2.08 Å", "relative_energy_kcal_per_mol": 0.00}
{"conformer": "2", "shape": "C1-C2-C4-C5 -173°; C2-C4-C5-O6 -59°; C4-C5-O6-H17 63°; C4-C5-C7-O8 174°; C5-C7-O8-H19 -39°; hydrogen bond O6-H···O3 2.02 Å; hydrogen bond O8-H···O6 2.06 Å", "relative_energy_kcal_per_mol": 0.51}
{"conformer": "3", "shape": "C1-C2-C4-C5 -178°; C2-C4-C5-O6 -165°; C4-C5-O6-H17 -76°; C4-C5-C7-O8 67°; C5-C7-O8-H19 169°; hydrogen bond O6-H···O8 2.21 Å", "relative_energy_kcal_per_mol": 0.58}
{"conformer": "4", "shape": "C1-C2-C4-C5 -172°; C2-C4-C5-O6 -59°; C4-C5-O6-H17 58°; C4-C5-C7-O8 63°; C5-C7-O8-H19 51°; hydrogen bond O6-H···O3 2.00 Å", "relative_energy_kcal_per_mol": 0.61}
{"conformer": "5", "shape": "C1-C2-C4-C5 -97°; C2-C4-C5-O6 66°; C4-C5-O6-H17 -169°; C4-C5-C7-O8 178°; C5-C7-O8-H19 78°; hydrogen bond O6-H···O8 2.23 Å", "relative_energy_kcal_per_mol": 0.81}

**CC(=O)C[C@H](O)[C@H](O)CF**

{"conformer": "1", "shape": "C1-C2-C4-C5 -170°; C2-C4-C5-O6 -62°; C4-C5-O6-H17 60°; C4-C5-C7-O8 -59°; C5-C7-O8-H19 -169°; hydrogen bond O6-H···O3 2.05 Å", "relative_energy_kcal_per_mol": 0.00}
{"conformer": "2", "shape": "C1-C2-C4-C5 -168°; C2-C4-C5-O6 -63°; C4-C5-O6-H17 63°; C4-C5-C7-O8 179°; C5-C7-O8-H19 -39°; hydrogen bond O6-H···O3 2.05 Å; hydrogen bond O8-H···O6 2.14 Å", "relative_energy_kcal_per_mol": 0.59}
{"conformer": "3", "shape": "C1-C2-C4-C5 -100°; C2-C4-C5-O6 68°; C4-C5-O6-H17 -179°; C4-C5-C7-O8 -43°; C5-C7-O8-H19 77°; hydrogen bond O8-H···O3 1.98 Å", "relative_energy_kcal_per_mol": 0.90}
{"conformer": "4", "shape": "C1-C2-C4-C5 156°; C2-C4-C5-O6 62°; C4-C5-O6-H17 -51°; C4-C5-C7-O8 -49°; C5-C7-O8-H19 -82°; hydrogen bond O6-H···O3 2.00 Å", "relative_energy_kcal_per_mol": 0.93}
{"conformer": "5", "shape": "C1-C2-C4-C5 -151°; C2-C4-C5-O6 62°; C4-C5-O6-H17 -105°; C4-C5-C7-O8 84°; C5-C7-O8-H19 -59°; hydrogen bond O6-H···O8 2.08 Å; hydrogen bond O8-H···O3 1.80 Å", "relative_energy_kcal_per_mol": 1.57}